Conformers (computed, isolated molecules, atoms numbered as in the SMILES, hydrogens last, ±0.1 kcal/mol)

**CSCC[C@@H](C)C(N)=O**

conformer: shape, energy above the lowest (kcal/mol)
- 1: C1-S2-C3-C4 -58°; S2-C3-C4-C5 -53°; C3-C4-C5-C6 -179°; C4-C5-C7-N8 106°; C5-C7-N8-H21 -15°, 0.00
- 2: C1-S2-C3-C4 -179°; S2-C3-C4-C5 -59°; C3-C4-C5-C6 -178°; C4-C5-C7-N8 102°; C5-C7-N8-H21 -16°, 0.16
- 3: C1-S2-C3-C4 71°; S2-C3-C4-C5 66°; C3-C4-C5-C6 111°; C4-C5-C7-N8 74°; C5-C7-N8-H21 178°, 2.17
- 4: C1-S2-C3-C4 65°; S2-C3-C4-C5 58°; C3-C4-C5-C6 63°; C4-C5-C7-N8 117°; C5-C7-N8-H21 175°, 2.27
- 5: C1-S2-C3-C4 71°; S2-C3-C4-C5 -178°; C3-C4-C5-C6 179°; C4-C5-C7-N8 129°; C5-C7-N8-H21 4°, 2.35

**NC[C@@H]1Cc2ccc(C(=O)C[C@]3(N)C[C@H](S)S3)nc2C1**

- 1: H21-N1-C2-C3 171°; N1-C2-C3-C4 -63°; C7-C8-C9-O10 2°; C8-C9-C11-C12 91°; C9-C11-C12-N13 -169°, 0.00
- 2: H21-N1-C2-C3 -68°; N1-C2-C3-C4 -177°; C7-C8-C9-O10 3°; C8-C9-C11-C12 92°; C9-C11-C12-N13 -171°, 0.37
- 3: H21-N1-C2-C3 -71°; N1-C2-C3-C4 -63°; C7-C8-C9-O10 0°; C8-C9-C11-C12 -177°; C9-C11-C12-N13 65°; hydrogen bond N13-H···O10 2.29 Å, 0.54
- 4: H21-N1-C2-C3 69°; N1-C2-C3-C4 54°; C7-C8-C9-O10 4°; C8-C9-C11-C12 167°; C9-C11-C12-N13 177°, 0.78
- 5: H21-N1-C2-C3 -58°; N1-C2-C3-C4 60°; C7-C8-C9-O10 3°; C8-C9-C11-C12 87°; C9-C11-C12-N13 -168°, 0.90

**CC(=O)[C@@H](Br)C[SiH3]**

- 1: C1-C2-C4-Br5 78°; C2-C4-C6-Si7 72°, 0.00
- 2: C1-C2-C4-Br5 62°; C2-C4-C6-Si7 -52°, 0.41
- 3: C1-C2-C4-Br5 74°; C2-C4-C6-Si7 -178°, 0.47
- 4: C1-C2-C4-Br5 -70°; C2-C4-C6-Si7 63°, 0.59
- 5: C1-C2-C4-Br5 -70°; C2-C4-C6-Si7 178°, 0.97

**C#C[C@@H]1C[C@H](C)[C@@](C)(Br)C[C@H]1OCOCC**

- 1: C10-C11-O12-C13 -123°; C11-O12-C13-O14 68°; O12-C13-O14-C15 70°; C13-O14-C15-C16 -178°; C2 on C3 equatorial; C6 on C5 equatorial; C8 on C7 axial; Br9 on C7 equatorial; O12 on C11 equatorial, 0.00
- 2: C10-C11-O12-C13 -76°; C11-O12-C13-O14 -155°; O12-C13-O14-C15 67°; C13-O14-C15-C16 176°; C2 on C3 equatorial; C6 on C5 equatorial; C8 on C7 axial; Br9 on C7 equatorial; O12 on C11 equatorial, 3.26
- 3: C10-C11-O12-C13 -115°; C11-O12-C13-O14 66°; O12-C13-O14-C15 -166°; C13-O14-C15-C16 85°; C2 on C3 equatorial; C6 on C5 equatorial; C8 on C7 axial; Br9 on C7 equatorial; O12 on C11 equatorial, 3.95
- 4: C10-C11-O12-C13 -124°; C11-O12-C13-O14 -175°; O12-C13-O14-C15 68°; C13-O14-C15-C16 -102°; C2 on C3 equatorial; C6 on C5 equatorial; C8 on C7 axial; Br9 on C7 equatorial; O12 on C11 equatorial, 4.45
- 5: C10-C11-O12-C13 -75°; C11-O12-C13-O14 -64°; O12-C13-O14-C15 -66°; C13-O14-C15-C16 -177°, 5.35

**C#C[C@@H]1C[C@H](C)[C@](C)(Br)C[C@@H]1OCOCC**

- 1: C10-C11-O12-C13 114°; C11-O12-C13-O14 -68°; O12-C13-O14-C15 -70°; C13-O14-C15-C16 174°; C2 on C3 equatorial; C6 on C5 equatorial; C8 on C7 equatorial; Br9 on C7 axial; O12 on C11 axial, 0.00
- 2: C10-C11-O12-C13 115°; C11-O12-C13-O14 -66°; O12-C13-O14-C15 -70°; C13-O14-C15-C16 -85°; C2 on C3 equatorial; C6 on C5 equatorial; C8 on C7 equatorial; Br9 on C7 axial; O12 on C11 axial, 1.04
- 3: C10-C11-O12-C13 72°; C11-O12-C13-O14 151°; O12-C13-O14-C15 -67°; C13-O14-C15-C16 -177°; C2 on C3 equatorial; C6 on C5 equatorial; C8 on C7 equatorial; Br9 on C7 axial; O12 on C11 axial, 2.88
- 4: C10-C11-O12-C13 -180°; C11-O12-C13-O14 -56°; O12-C13-O14-C15 -69°; C13-O14-C15-C16 -84°; C2 on C3 axial; C6 on C5 axial; C8 on C7 axial; Br9 on C7 equatorial; O12 on C11 equatorial, 3.42
- 5: C10-C11-O12-C13 173°; C11-O12-C13-O14 98°; O12-C13-O14-C15 68°; C13-O14-C15-C16 -180°; C2 on C3 equatorial; C6 on C5 equatorial; C8 on C7 equatorial; Br9 on C7 axial; O12 on C11 axial, 3.95

**O=C(NCO)[C@@H](CBr)[N+](=O)[O-]**

- 1: O1-C2-N3-C4 3°; C2-N3-C4-O5 66°; N3-C4-O5-H15 -71°; O1-C2-C6-C7 20°; C2-C6-C7-Br8 -171°; hydrogen bond N3-H···O11 2.22 Å, 0.00
- 2: O1-C2-N3-C4 1°; C2-N3-C4-O5 68°; N3-C4-O5-H15 -70°; O1-C2-C6-C7 -4°; C2-C6-C7-Br8 -78°, 1.49
- 3: O1-C2-N3-C4 5°; C2-N3-C4-O5 65°; N3-C4-O5-H15 -70°; O1-C2-C6-C7 115°; C2-C6-C7-Br8 -60°; hydrogen bond N3-H···O10 2.15 Å, 2.23
- 4: O1-C2-N3-C4 6°; C2-N3-C4-O5 87°; N3-C4-O5-H15 70°; O1-C2-C6-C7 86°; C2-C6-C7-Br8 -173°; hydrogen bond N3-H···O11 2.06 Å, 3.46